Computed bond lengths and angles of N#CCN[C@@H](C(N)=O)C(=O)O (isolated molecules, atoms numbered as in the SMILES, hydrogens last)

| bond | length (Å) |
| --- | --- |
| N1#C2 | 1.156 |
| C2-C3 | 1.467 |
| C3-N4 | 1.463 |
| N4-C5 | 1.451 |
| C5-C6 | 1.528 |
| C6-N7 | 1.334 |
| C6=O8 | 1.228 |
| C5-C9 | 1.541 |
| C9=O10 | 1.203 |
| C9-O11 | 1.321 |

| angle | value (degrees) |
| --- | --- |
| N1-C2-C3 | 178.1 |
| C2-C3-N4 | 109.9 |
| C3-N4-C5 | 112.8 |
| N4-C5-C6 | 113.1 |
| N4-C5-C9 | 112.1 |
| C6-C5-C9 | 112.1 |
| C5-C6-N7 | 115.3 |
| C5-C6-O8 | 120.3 |
| N7-C6-O8 | 124.3 |
| C5-C9-O10 | 120.3 |
| C5-C9-O11 | 116.2 |
| O10-C9-O11 | 123.4 |